# Computed bond lengths and angles (isolated molecules, atoms numbered as in the SMILES, hydrogens last)

## C=C(C)C(=O)/C=C\CO

| bond | length (Å) |
| --- | --- |
| C1=C2 | 1.339 |
| C2-C3 | 1.497 |
| C2-C4 | 1.490 |
| C4=O5 | 1.226 |
| C4-C6 | 1.481 |
| C6=C7 | 1.341 |
| C7-C8 | 1.508 |
| C8-O9 | 1.414 |

| angle | value (degrees) |
| --- | --- |
| C1-C2-C3 | 123.0 |
| C1-C2-C4 | 121.3 |
| C3-C2-C4 | 115.7 |
| C2-C4-O5 | 118.8 |
| C2-C4-C6 | 119.8 |
| O5-C4-C6 | 121.4 |
| C4-C6-C7 | 123.4 |
| C6-C7-C8 | 125.6 |
| C7-C8-O9 | 112.0 |

## C=C(C)[C@@H](O)/C=C\C(=O)Cc1ccccc1

| bond | length (Å) |
| --- | --- |
| C1=C2 | 1.332 |
| C2-C3 | 1.500 |
| C2-C4 | 1.504 |
| C4-O5 | 1.413 |
| C4-C6 | 1.516 |
| C6=C7 | 1.340 |
| C7-C8 | 1.479 |
| C8=O9 | 1.220 |
| C8-C10 | 1.514 |
| C10-C11 | 1.510 |
| C11:C12 | 1.396 |
| C12:C13 | 1.389 |
| C13:C14 | 1.392 |
| C14:C15 | 1.389 |
| C15:C16 | 1.392 |
| C16:C11 | 1.392 |

| angle | value (degrees) |
| --- | --- |
| C1-C2-C3 | 123.2 |
| C1-C2-C4 | 121.9 |
| C3-C2-C4 | 114.8 |
| C2-C4-O5 | 110.5 |
| C2-C4-C6 | 110.4 |
| O5-C4-C6 | 110.2 |
| C4-C6-C7 | 125.1 |
| C6-C7-C8 | 123.8 |
| C7-C8-O9 | 122.6 |
| C7-C8-C10 | 116.3 |
| O9-C8-C10 | 121.1 |
| C8-C10-C11 | 109.6 |
| C10-C11-C12 | 119.6 |
| C10-C11-C16 | 121.4 |

## C=C(C)[C@@H](O)/C=C/C(=O)F

| bond | length (Å) |
| --- | --- |
| C1=C2 | 1.334 |
| C2-C3 | 1.499 |
| C2-C4 | 1.514 |
| C4-O5 | 1.418 |
| C4-C6 | 1.495 |
| C6=C7 | 1.334 |
| C7-C8 | 1.465 |
| C8=O9 | 1.186 |
| C8-F10 | 1.355 |

| angle | value (degrees) |
| --- | --- |
| C1-C2-C3 | 123.4 |
| C1-C2-C4 | 119.9 |
| C3-C2-C4 | 116.7 |
| C2-C4-O5 | 111.7 |
| C2-C4-C6 | 110.7 |
| O5-C4-C6 | 108.4 |
| C4-C6-C7 | 124.1 |
| C6-C7-C8 | 122.6 |
| C7-C8-O9 | 127.3 |
| C7-C8-F10 | 112.8 |
| O9-C8-F10 | 119.9 |